## Computed bond dissociation enthalpy by substituent (isolated molecules, 298.15 K, machine-learned potential, ±2 kJ/mol)

substituent: molecule, product, bond dissociation enthalpy (kJ/mol)
hydroxymethyl: CC(CCCO)ON=O, [CH3] + O=NO[CH]CCCO, 368.9
ethyl: CCCCC(C)ON=O, CCCC[CH]ON=O + [CH3], 370.9
aminomethyl: CC(CCCN)ON=O, [CH3] + NCCC[CH]ON=O, 370.9
H: CCC(C)ON=O, CC[CH]ON=O + [CH3], 371.6
vinyl: C=CCCC(C)ON=O, C=CCC[CH]ON=O + [CH3], 372.4
amino: CC(CCN)ON=O, [CH3] + NCC[CH]ON=O, 373.3
carbamoyl: CC(CCC(N)=O)ON=O, [CH3] + NC(=O)CC[CH]ON=O, 373.9
ethynyl: C#CCCC(C)ON=O, C#CCC[CH]ON=O + [CH3], 374.1

dihydroxyboryl: OB(O)c1cccc(CCl)c1, OB(O)c1cc[c]c(CCl)c1 + [H], 472.6
silyl: [SiH3]c1cccc(CCl)c1, [SiH3]c1cc[c]c(CCl)c1 + [H], 472.8
H: ClCc1ccccc1 (chloromethylbenzene), ClCc1[c]cccc1 + [H], 473.2
methoxycarbonyl: COC(=O)c1cccc(CCl)c1, COC(=O)c1cc[c]c(CCl)c1 + [H], 473.9
acetyl: CC(=O)c1cccc(CCl)c1, CC(=O)c1cc[c]c(CCl)c1 + [H], 473.9
tert-butyl: CC(C)(C)c1cccc(CCl)c1, CC(C)(C)c1cc[c]c(CCl)c1 + [H], 474.5
2-hydroxyethyl: OCCc1cccc(CCl)c1, OCCc1cc[c]c(CCl)c1 + [H], 474.5
phenyl: ClCc1cccc(-c2ccccc2)c1, ClCc1[c]ccc(-c2ccccc2)c1 + [H], 474.6
chloromethyl: ClCc1cccc(CCl)c1, ClCc1[c]ccc(CCl)c1 + [H], 474.6
2-thienyl: ClCc1cccc(-c2cccs2)c1, ClCc1[c]ccc(-c2cccs2)c1 + [H], 475.1
hydroxy: Oc1cccc(CCl)c1, Oc1cc[c]c(CCl)c1 + [H], 477.6
trifluoromethoxy: FC(F)(F)Oc1cccc(CCl)c1, FC(F)(F)Oc1cc[c]c(CCl)c1 + [H], 477.7

mercapto: FC(F)(F)c1cnccc1S, FC(F)(F)c1[c]nccc1S + [H], 451.1
amino: Nc1ccncc1C(F)(F)F, Nc1ccn[c]c1C(F)(F)F + [H], 451.1
isopropyl: CC(C)c1ccncc1C(F)(F)F, CC(C)c1ccn[c]c1C(F)(F)F + [H], 451.2
cyclopropyl: FC(F)(F)c1cnccc1C1CC1, FC(F)(F)c1[c]nccc1C1CC1 + [H], 451.6
ethyl: CCc1ccncc1C(F)(F)F, CCc1ccn[c]c1C(F)(F)F + [H], 451.8
bromo: FC(F)(F)c1cnccc1Br, FC(F)(F)c1[c]nccc1Br + [H], 452.9
chloro: FC(F)(F)c1cnccc1Cl, FC(F)(F)c1[c]nccc1Cl + [H], 453.7
methylsulfonyl: CS(=O)(=O)c1ccncc1C(F)(F)F, CS(=O)(=O)c1ccn[c]c1C(F)(F)F + [H], 453.8
acetoxy: CC(=O)Oc1ccncc1C(F)(F)F, CC(=O)Oc1ccn[c]c1C(F)(F)F + [H], 454.3
carboxy: O=C(O)c1ccncc1C(F)(F)F, O=C(O)c1ccn[c]c1C(F)(F)F + [H], 454.5
trifluoromethyl: FC(F)(F)c1ccncc1C(F)(F)F, FC(F)(F)c1[c]nccc1C(F)(F)F + [H], 455.1
fluoro: Fc1ccncc1C(F)(F)F, Fc1ccn[c]c1C(F)(F)F + [H], 455.2